## Computed conformers (gas phase, atoms numbered as in the SMILES, hydrogens last, machine-learned potential, ±0.4 kJ/mol)

### COC(=O)n1ncnc1S(=O)(=O)Nc1nsnc1N(CF)B(O)O

conformer: shape, ΔE (kJ/mol)
1: C1-O2-C3-O4 -1°; O2-C3-N5-N6 -12°; N8-C9-S10-O11 121°; C9-S10-N13-C14 65°; S10-N13-C14-N15 -21°; hydrogen bond N13-H···O4 2.14 Å; hydrogen bond O23-H···N17 1.88 Å, 0.0
2: C1-O2-C3-O4 -1°; O2-C3-N5-N6 -16°; N8-C9-S10-O11 -97°; C9-S10-N13-C14 65°; S10-N13-C14-N15 0°; hydrogen bond O23-H···N17 1.97 Å, 21.3
3: C1-O2-C3-O4 -2°; O2-C3-N5-N6 6°; N8-C9-S10-O11 115°; C9-S10-N13-C14 52°; S10-N13-C14-N15 7°; hydrogen bond N13-H···O4 2.15 Å; hydrogen bond O23-H···N17 2.05 Å, 21.5
4: C1-O2-C3-O4 -1°; O2-C3-N5-N6 9°; N8-C9-S10-O11 118°; C9-S10-N13-C14 48°; S10-N13-C14-N15 -120°; hydrogen bond N13-H···O4 2.07 Å, 33.3
5: C1-O2-C3-O4 -2°; O2-C3-N5-N6 -16°; N8-C9-S10-O11 9°; C9-S10-N13-C14 -103°; S10-N13-C14-N15 112°; hydrogen bond N13-H···O24 2.20 Å, 42.7

### COC(=O)n1ncnn1

1: C1-O2-C3-O4 0°; O2-C3-N5-N6 179°, 0.0
2: C1-O2-C3-O4 0°; O2-C3-N5-N6 1°, 0.9

### COC(=O)n1nnc(N)c1NOCO

1: C1-O2-C3-O4 1°; O2-C3-N5-N6 8°; N7-C8-N9-H18 -19°; C8-C10-N11-O12 -69°; C10-N11-O12-C13 133°; hydrogen bond N9-H···O14 2.15 Å; hydrogen bond N11-H···O4 2.05 Å, 0.0
2: C1-O2-C3-O4 0°; O2-C3-N5-N6 1°; N7-C8-N9-H18 162°; C8-C10-N11-O12 -51°; C10-N11-O12-C13 131°; hydrogen bond N9-H···O14 2.14 Å; hydrogen bond N11-H···O4 2.03 Å, 5.0
3: C1-O2-C3-O4 0°; O2-C3-N5-N6 -3°; N7-C8-N9-H18 -10°; C8-C10-N11-O12 -40°; C10-N11-O12-C13 124°; hydrogen bond N11-H···O4 2.08 Å, 9.7
4: C1-O2-C3-O4 0°; O2-C3-N5-N6 -179°; N7-C8-N9-H18 8°; C8-C10-N11-O12 41°; C10-N11-O12-C13 -124°, 23.9
5: C1-O2-C3-O4 9°; O2-C3-N5-N6 -147°; N7-C8-N9-H18 -6°; C8-C10-N11-O12 -78°; C10-N11-O12-C13 -109°, 24.8

### COC(=O)n1nnc(/N=C(/C(F)F)[C@@H]2N[C@@H]2[C@H](S)[C@@H](O)SC)n1

1: C1-O2-C3-O4 1°; O2-C3-N5-N6 -175°; N7-C8-N9-C10 43°; N9-C10-C11-F12 135°; N9-C10-C14-N15 149°; hydrogen bond O20-H···N15 2.04 Å, 0.0
2: C1-O2-C3-O4 0°; O2-C3-N5-N6 -1°; N7-C8-N9-C10 108°; N9-C10-C11-F12 158°; N9-C10-C14-N15 -7°, 2.4
3: C1-O2-C3-O4 0°; O2-C3-N5-N6 -179°; N7-C8-N9-C10 25°; N9-C10-C11-F12 31°; N9-C10-C14-N15 153°, 8.1
4: C1-O2-C3-O4 1°; O2-C3-N5-N6 2°; N7-C8-N9-C10 23°; N9-C10-C11-F12 131°; N9-C10-C14-N15 158°, 9.5
5: C1-O2-C3-O4 -1°; O2-C3-N5-N6 -3°; N7-C8-N9-C10 28°; N9-C10-C11-F12 -113°; N9-C10-C14-N15 156°, 19.1

### COC(=O)n1nnc(/N=C(/C(F)F)[C@@H]2N[C@@H]2[C@H](S)[C@H](O)SC)n1

1: C1-O2-C3-O4 0°; O2-C3-N5-N6 -1°; N7-C8-N9-C10 -160°; N9-C10-C11-F12 -109°; N9-C10-C14-N15 155°, 0.0
2: C1-O2-C3-O4 -1°; O2-C3-N5-N6 -2°; N7-C8-N9-C10 98°; N9-C10-C11-F12 -102°; N9-C10-C14-N15 -5°, 1.5
3: C1-O2-C3-O4 0°; O2-C3-N5-N6 0°; N7-C8-N9-C10 43°; N9-C10-C11-F12 134°; N9-C10-C14-N15 133°; hydrogen bond O20-H···N15 1.92 Å, 6.4
4: C1-O2-C3-O4 0°; O2-C3-N5-N6 -3°; N7-C8-N9-C10 25°; N9-C10-C11-F12 130°; N9-C10-C14-N15 154°, 12.5
5: C1-O2-C3-O4 0°; O2-C3-N5-N6 2°; N7-C8-N9-C10 43°; N9-C10-C11-F12 116°; N9-C10-C14-N15 154°, 16.8

### COC(=O)n1nnc(/N=C(\C(F)F)[C@@H]2N[C@@H]2[C@H](S)[C@@H](O)SC)n1

1: C1-O2-C3-O4 0°; O2-C3-N5-N6 2°; N7-C8-N9-C10 -136°; N9-C10-C11-F12 52°; N9-C10-C14-N15 7°; hydrogen bond N15-H···N9 2.28 Å, 0.0
2: C1-O2-C3-O4 0°; O2-C3-N5-N6 180°; N7-C8-N9-C10 -36°; N9-C10-C11-F12 -172°; N9-C10-C14-N15 3°; hydrogen bond N15-H···N9 2.28 Å, 0.3
3: C1-O2-C3-O4 0°; O2-C3-N5-N6 -180°; N7-C8-N9-C10 148°; N9-C10-C11-F12 -57°; N9-C10-C14-N15 3°; hydrogen bond N15-H···N9 2.29 Å, 5.0
4: C1-O2-C3-O4 0°; O2-C3-N5-N6 -1°; N7-C8-N9-C10 -43°; N9-C10-C11-F12 -50°; N9-C10-C14-N15 1°; hydrogen bond N15-H···N9 2.28 Å, 13.6
5: C1-O2-C3-O4 0°; O2-C3-N5-N6 1°; N7-C8-N9-C10 45°; N9-C10-C11-F12 169°; N9-C10-C14-N15 7°, 14.4